Distorted molecules, computed forces (kJ/mol/nm, ±9) and positions (nm). Atoms in the order of the SMILES, hydrogens last

## NC[C@@H](Br)CCc1ccccc1

Energy above the relaxed shape: 1072.5 kJ/mol

atom Fx Fy Fz x y z
N1 -1748 4045 3175 -0.1136 -0.0070 -0.3627
C2 -551 3385 -883 -0.1851 -0.0388 -0.2259
C3 2616 601 -5419 -0.1270 0.0283 -0.0972
Br4 -71 -143 -502 -0.1466 0.2272 -0.1069
C5 27933 -11254 2133 -0.1868 -0.0120 0.0228
C6 432 6192 7332 -0.1054 0.0289 0.1339
C7 1256 -5936 -3376 0.0482 0.0359 0.1620
C8 8293 5366 233 0.0869 -0.1086 0.1760
C9 -3315 6007 -2871 0.2494 -0.1347 0.1857
C10 -8914 -2481 2129 0.3511 -0.0267 0.1295
C11 -1065 -4888 2594 0.2812 0.0940 0.0893
C12 -3834 845 -167 0.1492 0.1277 0.1107
H13 851 -4602 -574 -0.1418 0.1144 -0.3677
H14 -139 706 -757 -0.1725 -0.0642 -0.4221
H15 756 355 -111 -0.2959 -0.0209 -0.2296
H16 673 -3112 592 -0.1809 -0.1395 -0.2159
H17 -706 169 445 -0.0168 0.0144 -0.1061
H18 -27779 5673 -604 -0.2618 0.0040 0.0166
H19 -1205 2557 -349 -0.1632 -0.1357 0.0245
H20 279 -65 -2184 -0.1447 0.0000 0.2415
H21 -1010 -1297 -548 -0.1140 0.1445 0.1505
H22 -2313 -2549 1183 0.0267 -0.1753 0.2196
H23 862 -2707 701 0.2872 -0.2263 0.2062
H24 2939 205 -753 0.4322 -0.0868 0.1141
H25 3826 5138 -2230 0.3460 0.1606 0.0696
H26 1933 -2209 814 0.0961 0.2308 0.0753

Bond to hydrogen, length, relaxed length, force on H away from its neighbour:
N1–H13 0.1247 0.1012 -4648
N1–H14 0.1013 0.1012 126
C2–H15 0.1123 0.1097 -686
C2–H16 0.1013 0.1094 3180
C3–H17 0.1114 0.1087 -755
C5–H18 0.0769 0.1091 28308
C5–H19 0.1259 0.1094 -2742
C6–H20 0.1181 0.1091 -2066
C6–H21 0.1171 0.1090 -1284
C8–H22 0.0999 0.1083 3613
C9–H23 0.1012 0.1081 2914
C10–H24 0.1021 0.1081 2327
C11–H25 0.0950 0.1081 6675
C12–H26 0.1213 0.1082 -2962

## CC(=O)[C@@H]1C=CCC[C@@H]1OC(F)(F)F

Energy above the relaxed shape: 60.5 kJ/mol

atom Fx Fy Fz x y z
C1 1752 -1922 2775 -0.2384 -0.1264 -0.1138
C2 2302 -365 -1496 -0.1021 -0.0712 -0.1290
O3 -1503 948 1616 -0.0209 -0.1188 -0.2109
C4 1243 -616 -1402 -0.0613 0.0485 -0.0386
C5 -3181 -622 -279 -0.0018 0.1616 -0.1210
C6 4020 1026 -129 0.1235 0.1889 -0.1248
C7 1076 1987 1126 0.2290 0.1127 -0.0470
C8 -594 -1724 130 0.1779 -0.0131 0.0132
C9 -443 513 861 0.0383 0.0047 0.0684
O10 650 202 -1166 -0.0088 -0.1206 0.1294
C11 333 2122 -613 -0.0644 -0.1122 0.2490
F12 -913 -1863 700 -0.1008 -0.2284 0.2857
F13 -156 315 269 0.0211 -0.0641 0.3400
F14 547 -436 317 -0.1732 -0.0286 0.2471
H15 -1980 1732 -541 -0.3086 -0.0549 -0.1328
H16 -24 597 -1216 -0.2482 -0.1591 -0.0046
H17 -264 -569 -813 -0.2476 -0.2152 -0.1705
H18 -1508 540 884 -0.1476 0.0839 0.0076
H19 94 -284 378 -0.0702 0.2202 -0.1835
H20 -559 -673 359 0.1643 0.2738 -0.1840
H21 -417 -7 57 0.3186 0.0944 -0.1084
H22 -714 -852 -1393 0.2694 0.1806 0.0393
H23 23 124 30 0.1713 -0.0917 -0.0630
H24 146 200 16 0.2407 -0.0532 0.0925
H25 70 -370 -472 0.0383 0.0816 0.1487

Bond to hydrogen, length, relaxed length, force on H away from its neighbour:
C1–H15 0.1020 0.1091 2678
C1–H16 0.1144 0.1090 -1329
C1–H17 0.1058 0.1086 937
C4–H18 0.1041 0.1092 1826
C5–H19 0.1096 0.1083 -426
C6–H20 0.1113 0.1083 -910
C7–H21 0.1101 0.1090 -370
C7–H22 0.1170 0.1094 -1768
C8–H23 0.1097 0.1089 -111
C8–H24 0.1088 0.1089 22
C9–H25 0.1112 0.1091 -597

## C/C(=C\C(F)(F)F)C1CCC1

Energy above the relaxed shape: 42.2 kJ/mol

atom Fx Fy Fz x y z
C1 -2726 683 -2577 0.0284 -0.1458 0.1455
C2 -1405 -966 -262 0.0529 -0.0378 0.0412
C3 967 1270 -197 0.1494 0.0515 0.0457
C4 -1095 -2006 252 0.2496 0.0634 0.1570
F5 1170 1884 -276 0.3327 0.1591 0.1370
F6 -219 -102 -20 0.3253 -0.0486 0.1705
F7 41 127 -192 0.1914 0.0812 0.2778
C8 -538 179 124 -0.0454 -0.0378 -0.0745
C9 -1283 -1935 -1049 -0.0531 0.0807 -0.1735
C10 1490 -196 1669 -0.2096 0.0570 -0.1837
C11 1369 -985 -173 -0.2008 -0.0141 -0.0463
H12 1024 -168 -112 -0.0765 -0.1330 0.1839
H13 -59 -239 -21 0.0320 -0.2413 0.0941
H14 1858 42 2374 0.0983 -0.1446 0.2184
H15 -62 -468 540 0.1622 0.1261 -0.0345
H16 73 9 146 -0.0364 -0.1308 -0.1316
H17 400 1580 594 -0.0326 0.1704 -0.1248
H18 229 285 77 0.0002 0.0680 -0.2673
H19 -556 1056 -212 -0.2741 0.1403 -0.1847
H20 -130 -676 -792 -0.2359 -0.0104 -0.2606
H21 -244 161 -111 -0.2564 -0.1056 -0.0267
H22 -306 465 215 -0.2075 0.0518 0.0384

Bond to hydrogen, length, relaxed length, force on H away from its neighbour:
C1–H12 0.1124 0.1090 -1013
C1–H13 0.1085 0.1092 218
C1–H14 0.1010 0.1085 3000
C3–H15 0.1103 0.1079 -717
C8–H16 0.1095 0.1095 -78
C9–H17 0.1041 0.1089 1718
C9–H18 0.1086 0.1086 13
C10–H19 0.1054 0.1086 1177
C10–H20 0.1056 0.1088 1041
C11–H21 0.1088 0.1088 -31
C11–H22 0.1075 0.1090 473